Electron affinities of radicals, computed (isolated molecules, 298.15 K, machine-learned potential, ±0.5 kcal/mol)

| radical | anion | electron affinity (kcal/mol) |
| --- | --- | --- |
| C[Si](C)(C)COP([O])(=O)O | C[Si](C)(C)COP(=O)([O-])O | 101.4 |